# Acidities, computed (isolated molecules, 298.15 K, from a machine-learned potential, ±0.02 eV)

## Cn1ncc(C(=O)O)n1

{"ion_formed": "Cn1ncc(C(=O)[O-])n1", "atom": "O", "deprotonation_enthalpy_ev": 14.728}

## CC(=O)CN(C)C(C)=O

{"ion_formed": "CC(=O)[CH-]N(C)C(C)=O", "atom": "C", "deprotonation_enthalpy_ev": 15.286}
{"ion_formed": "[CH2-]C(=O)CN(C)C(C)=O", "atom": "C", "deprotonation_enthalpy_ev": 15.505}
{"ion_formed": "[CH2-]C(=O)N(C)CC(C)=O", "atom": "C", "deprotonation_enthalpy_ev": 15.988}